Calculated positions (nm) and forces (kJ/mol/nm, ±9), distorted molecules. Atoms in the order of the SMILES, hydrogens last

CC(=O)OC[C@@H](O)[C@@H](C)O

Energy above the relaxed shape: 327.5 kJ/mol

| atom | x (nm) | y (nm) | z (nm) | Fx (kJ/mol/nm) | Fy (kJ/mol/nm) | Fz (kJ/mol/nm) |
| --- | --- | --- | --- | --- | --- | --- |
| C1 | 0.2342 | -0.1401 | -0.1446 | 804 | -1501 | -5596 |
| C2 | 0.1838 | -0.0585 | -0.0382 | -2807 | -10568 | -4628 |
| O3 | 0.2323 | 0.0364 | -0.0172 | 5664 | 14104 | 4068 |
| O4 | 0.0902 | -0.1177 | 0.0189 | -5269 | -1627 | 2784 |
| C5 | 0.0225 | -0.0500 | 0.1328 | 1798 | -3513 | 283 |
| C6 | -0.0459 | 0.0718 | 0.1072 | -2671 | 4178 | 8 |
| O7 | 0.0369 | 0.1972 | 0.1223 | 151 | -2879 | -1365 |
| C8 | -0.1346 | 0.0791 | -0.0214 | 2238 | 2231 | -552 |
| C9 | -0.2327 | -0.0271 | -0.0344 | -5363 | 5507 | 644 |
| O10 | -0.2018 | 0.2064 | -0.0326 | 3135 | 2159 | 2027 |
| H11 | 0.3165 | -0.0800 | -0.1903 | 381 | -1254 | 863 |
| H12 | 0.1752 | -0.1392 | -0.2454 | -182 | 107 | 1965 |
| H13 | 0.2450 | -0.2498 | -0.1301 | 472 | 997 | 281 |
| H14 | -0.0498 | -0.1269 | 0.1689 | 711 | 511 | -338 |
| H15 | 0.1074 | -0.0436 | 0.2001 | -461 | 484 | 715 |
| H16 | -0.1279 | 0.0794 | 0.1812 | 752 | 215 | 358 |
| H17 | 0.1194 | 0.1640 | 0.0751 | -864 | 1038 | 721 |
| H18 | -0.0627 | 0.0755 | -0.1041 | -42 | -177 | -254 |
| H19 | -0.3094 | -0.0173 | 0.0483 | 1033 | -624 | -508 |
| H20 | -0.1877 | -0.1101 | -0.0446 | 2648 | -6174 | -364 |
| H21 | -0.2958 | -0.0068 | -0.1237 | 596 | -179 | 308 |
| H22 | -0.1284 | 0.2813 | 0.0047 | -2727 | -3035 | -1421 |

O=[N+]([O-])/C=C(/c1ccc(Cl)cc1)C1CC1

Energy above the relaxed shape: 736.1 kJ/mol

| atom | x (nm) | y (nm) | z (nm) | Fx (kJ/mol/nm) | Fy (kJ/mol/nm) | Fz (kJ/mol/nm) |
| --- | --- | --- | --- | --- | --- | --- |
| O1 | -0.0668 | -0.0835 | -0.4319 | 442 | -556 | 1973 |
| N2 | -0.0033 | -0.1108 | -0.3270 | 2882 | -499 | -3611 |
| O3 | 0.0995 | -0.1939 | -0.3355 | -3298 | 2599 | 1410 |
| C4 | -0.0439 | -0.0218 | -0.2076 | -175 | -3243 | -8637 |
| C5 | 0.0148 | -0.0398 | -0.1045 | 6013 | -149 | 12697 |
| C6 | -0.0545 | 0.0207 | 0.0218 | 4529 | 7467 | -4162 |
| C7 | -0.0378 | 0.1706 | 0.0481 | 3029 | 217 | -5233 |
| C8 | -0.1093 | 0.2496 | 0.1315 | -367 | -2749 | 489 |
| C9 | -0.1998 | 0.1825 | 0.2125 | 603 | -5113 | -2675 |
| Cl10 | -0.2721 | 0.2496 | 0.3377 | -1967 | 2037 | 3051 |
| C11 | -0.2217 | 0.0395 | 0.1900 | -328 | 1675 | 1280 |
| C12 | -0.1465 | -0.0292 | 0.0930 | -3573 | -5240 | 3474 |
| C13 | 0.1678 | -0.0939 | -0.0606 | -9036 | 694 | -5908 |
| C14 | 0.2338 | -0.0154 | 0.0243 | 8834 | -4544 | -1356 |
| C15 | 0.1805 | -0.1526 | 0.0624 | -197 | -3066 | 7043 |
| H16 | -0.1383 | -0.0094 | -0.2300 | -4420 | 1762 | -563 |
| H17 | 0.0356 | 0.2407 | -0.0360 | -1871 | -2417 | 2543 |
| H18 | -0.0910 | 0.3485 | 0.1490 | 502 | 2362 | 28 |
| H19 | -0.2944 | -0.0127 | 0.2588 | 985 | 587 | -979 |
| H20 | -0.1422 | -0.1420 | 0.0841 | -1256 | 1032 | 386 |
| H21 | 0.1951 | -0.1342 | -0.1478 | 2086 | -1519 | -2614 |
| H22 | 0.3459 | -0.0142 | 0.0127 | -1087 | 1 | -183 |
| H23 | 0.2130 | 0.0535 | 0.0801 | -3320 | 7298 | 5194 |
| H24 | 0.0957 | -0.1408 | 0.1640 | 2341 | -559 | -3558 |
| H25 | 0.2510 | -0.2449 | 0.0732 | -1349 | 1925 | -92 |

O=C(O)[C@H]1[C@@H]2C=C[C@@H]21

Energy above the relaxed shape: 559.5 kJ/mol

| atom | x (nm) | y (nm) | z (nm) | Fx (kJ/mol/nm) | Fy (kJ/mol/nm) | Fz (kJ/mol/nm) |
| --- | --- | --- | --- | --- | --- | --- |
| O1 | -0.0661 | -0.2411 | -0.0100 | 1571 | -416 | 2145 |
| C2 | -0.1168 | -0.1390 | 0.0322 | -899 | -148 | -6799 |
| O3 | -0.2525 | -0.1392 | 0.0110 | 5516 | 17934 | 3109 |
| C4 | -0.0493 | -0.0005 | -0.0082 | -4269 | -1487 | 5208 |
| C5 | 0.0768 | 0.0042 | 0.0723 | 237 | -529 | 645 |
| C6 | 0.1289 | 0.1516 | 0.0573 | 470 | -2023 | 16061 |
| C7 | 0.1177 | 0.1449 | -0.0577 | -433 | 3322 | -19515 |
| C8 | 0.0568 | 0.0077 | -0.0972 | 3558 | 1024 | 1510 |
| H9 | -0.2800 | -0.2121 | 0.0057 | -5736 | -16470 | -1174 |
| H10 | -0.1159 | 0.0845 | 0.0061 | -158 | -291 | -247 |
| H11 | 0.1055 | -0.0852 | 0.1408 | -199 | 1680 | -1616 |
| H12 | 0.1357 | 0.2117 | 0.1476 | 496 | 471 | -888 |
| H13 | 0.1312 | 0.2352 | -0.1462 | -379 | -2296 | 2418 |
| H14 | 0.1095 | -0.0704 | -0.1428 | 225 | -772 | -857 |